Computed bonds broken and formed (gas phase, 298.15 K, bond dissociation enthalpies in kJ/mol, machine-learned potential, ±3 kJ/mol)

CS(=O)(=O)CCC(=O)NCS(C)(=O)=O + C → CS(C)(=O)=O + CNC(=O)CCS(C)(=O)=O; broken S-C in CS(=O)(=O)CCC(=O)NCS(C)(=O)=O 280, C-H in C 438; formed S-C in CS(C)(=O)=O 302, C-H in CNC(=O)CCS(C)(=O)=O 392; ΔH 718 - 694 = 24 kJ/mol

CS(=O)(=O)CNC(=O)C(CS(C)(=O)=O)C1CC1 + [H][H] → CS(C)(=O)=O + CS(=O)(=O)CNC(=O)CC1CC1; broken C-C in CS(=O)(=O)CNC(=O)C(CS(C)(=O)=O)C1CC1 362, H-H in [H][H] 435; formed C-H in CS(C)(=O)=O 438, C-H in CS(=O)(=O)CNC(=O)CC1CC1 382; ΔH 797 - 820 = -23 kJ/mol